Enthalpies of isomers, computed (isolated molecules, 298.15 K)

C12H11F3N4O2S (±0.9 kcal/mol)

isomer: enthalpy above the lowest of these (kcal/mol)
Cc1nc(C(=O)OCc2cc(C(F)(F)F)ccc2NN)ns1: 0.0
C#C[C@@H]1CCSC[C@H]1NC(=O)c1cnnnc1OC(F)(F)F: 58.8

C6H10O3 (±0.19 kcal/mol)

O=C[C@@H]1C[C@H](CO)CO1: 0.0
O=C[C@@H]1C[C@@H](CO)CO1: 0.4